Calculated positions (Å), relaxed molecules. Atoms in the order of the SMILES, hydrogens last

## ClCCSCC1CC1

{"atoms": ["Cl", "C", "C", "S", "C", "C", "C", "C", "H", "H", "H", "H", "H", "H", "H", "H", "H", "H", "H"],
 "positions": [[0.99, 0.416, -3.464], [0.962, 1.082, -1.8], [1.84, 0.252, -0.89], [1.82, 0.878, 0.805], [0.485, -0.1, 1.541], [-0.894, 0.153, 1.002], [-1.964, -0.86, 1.294], [-1.437, -0.706, -0.105], [-0.072, 1.074, -1.473], [1.317, 2.106, -1.86], [1.525, -0.79, -0.891], [2.872, 0.291, -1.232], [0.738, -1.159, 1.451], [0.533, 0.157, 2.6], [-1.198, 1.191, 1.002], [-2.959, -0.502, 1.506], [-1.672, -1.745, 1.842], [-0.803, -1.492, -0.489], [-2.082, -0.247, -0.84]]}

Bonds of each atom but hydrogen, with their lengths:
Cl1: C2 1.793
C2: Cl1 1.793, C3 1.513, H9 1.085, H10 1.085
C3: C2 1.513, S4 1.807, H11 1.089, H12 1.088
S4: C3 1.807, C5 1.811
C5: S4 1.811, C6 1.502, H13 1.093, H14 1.091
C6: C5 1.502, C7 1.502, C8 1.503, H15 1.082
C7: C6 1.502, C8 1.503, H16 1.078, H17 1.081
C8: C6 1.503, C7 1.503, H18 1.080, H19 1.080

Angles: Cl1–C2–C3 110°, C2–C3–S4 112°, C3–S4–C5 102°, S4–C5–C6 116°, C5–C6–C7 118°, C5–C6–C8 120°, C7–C6–C8 60°, C6–C7–C8 60°, C6–C8–C7 60°

## C=CC/C=C/C=C/C=C\C(=O)OC

{"atoms": ["C", "C", "C", "C", "C", "C", "C", "C", "C", "C", "O", "O", "C", "H", "H", "H", "H", "H", "H", "H", "H", "H", "H", "H", "H", "H", "H"],
 "positions": [[2.832, 0.25, 5.439], [2.602, -0.048, 4.162], [1.389, -0.786, 3.673], [0.561, 0.062, 2.757], [0.326, -0.221, 1.466], [-0.468, 0.618, 0.598], [-0.715, 0.335, -0.699], [-1.52, 1.215, -1.512], [-1.849, 1.069, -2.811], [-1.429, -0.054, -3.665], [-0.741, -0.997, -3.35], [-1.927, 0.103, -4.908], [-1.571, -0.939, -5.82], [3.716, 0.793, 5.74], [2.139, -0.045, 6.217], [3.31, 0.266, 3.403], [1.693, -1.69, 3.14], [0.794, -1.095, 4.534], [0.146, 0.973, 3.18], [0.743, -1.126, 1.034], [-0.883, 1.524, 1.031], [-0.313, -0.559, -1.154], [-1.902, 2.097, -1.008], [-2.465, 1.813, -3.293], [-0.49, -0.998, -5.925], [-2.034, -0.671, -6.763], [-1.945, -1.896, -5.467]]}

Bonds of each atom but hydrogen, with their lengths:
C1: C2 1.331, H14 1.080, H15 1.083
C2: C1 1.331, C3 1.502, H16 1.084
C3: C2 1.502, C4 1.498, H17 1.093, H18 1.091
C4: C3 1.498, C5 1.342, H19 1.087
C5: C4 1.342, C6 1.445, H20 1.086
C6: C5 1.445, C7 1.350, H21 1.087
C7: C6 1.350, C8 1.443, H22 1.081
C8: C7 1.443, C9 1.348, H23 1.085
C9: C8 1.348, C10 1.472, H24 1.079
C10: C9 1.472, O11 1.209, O12 1.348
O11: C10 1.209
O12: C10 1.348, C13 1.430
C13: O12 1.430, H25 1.088, H26 1.084, H27 1.086

Double bonds: C1=C2, C4=C5, C6=C7, C8=C9, C10=O11

Angles: C1–C2–C3 124°, C2–C3–C4 112°, C3–C4–C5 124°, C4–C5–C6 123°, C5–C6–C7 124°, C6–C7–C8 121°, C7–C8–C9 128°, C8–C9–C10 125°, C9–C10–O11 127°, C9–C10–O12 110°, O11–C10–O12 123°, C10–O12–C13 114°

## NC[C@H]1OCOO1

{"atoms": ["N", "C", "C", "O", "C", "O", "O", "H", "H", "H", "H", "H", "H", "H"],
 "positions": [[1.883, -0.452, -0.513], [0.641, -1.139, -0.806], [-0.616, -0.46, -0.298], [-0.533, -0.182, 1.089], [-0.92, 1.167, 1.221], [-1.603, 1.48, 0.032], [-0.732, 0.804, -0.917], [1.878, 0.467, -0.933], [1.967, -0.32, 0.485], [0.668, -2.134, -0.363], [0.543, -1.271, -1.884], [-1.515, -1.052, -0.49], [-0.037, 1.799, 1.336], [-1.626, 1.291, 2.038]]}

Bonds of each atom but hydrogen, with their lengths:
N1: C2 1.449, H8 1.010, H9 1.010
C2: N1 1.449, C3 1.516, H10 1.089, H11 1.090
C3: C2 1.516, O4 1.417, O7 1.412, H12 1.093
O4: C3 1.417, C5 1.410
C5: O4 1.410, O6 1.406, H13 1.092, H14 1.087
O6: C5 1.406, O7 1.455
O7: C3 1.412, O6 1.455

Angles: N1–C2–C3 115°, C2–C3–O4 112°, C2–C3–O7 109°, O4–C3–O7 105°, C3–O4–C5 105°, O4–C5–O6 105°, C5–O6–O7 99°, C3–O7–O6 100°

## COc1ccc(-c2ccc(C3CC3)cc2)cc1

{"atoms": ["C", "O", "C", "C", "C", "C", "C", "C", "C", "C", "C", "C", "C", "C", "C", "C", "C", "H", "H", "H", "H", "H", "H", "H", "H", "H", "H", "H", "H", "H", "H", "H", "H"],
 "positions": [[-0.957, 4.256, 4.473], [-1.404, 4.261, 3.132], [-1.029, 3.209, 2.355], [-1.498, 3.23, 1.039], [-1.168, 2.207, 0.171], [-0.364, 1.134, 0.579], [-0.012, 0.048, -0.358], [0.25, 0.316, -1.703], [0.586, -0.705, -2.583], [0.671, -2.03, -2.156], [1.021, -3.097, -3.124], [1.777, -4.324, -2.683], [0.333, -4.438, -3.06], [0.407, -2.298, -0.811], [0.073, -1.28, 0.07], [0.091, 1.13, 1.895], [-0.233, 2.154, 2.785], [0.133, 4.27, 4.527], [-1.336, 3.385, 5.012], [-1.352, 5.161, 4.923], [-2.124, 4.052, 0.726], [-1.558, 2.225, -0.839], [0.213, 1.336, -2.061], [0.794, -0.468, -3.618], [1.25, -2.734, -4.116], [2.035, -4.389, -1.636], [2.516, -4.727, -3.36], [-0.389, -4.575, -2.269], [0.087, -4.921, -3.994], [0.453, -3.315, -0.442], [-0.147, -1.521, 1.102], [0.731, 0.328, 2.235], [0.15, 2.116, 3.793]]}

Bonds of each atom but hydrogen, with their lengths:
C1: O2 1.414, H18 1.091, H19 1.092, H20 1.085
O2: C1 1.414, C3 1.361
C3: O2 1.361, C4 1.397, C17 1.390
C4: C3 1.397, C5 1.382, H21 1.080
C5: C4 1.382, C6 1.402, H22 1.083
C6: C5 1.402, C7 1.477, C16 1.392
C7: C6 1.477, C8 1.396, C15 1.398
C8: C7 1.396, C9 1.389, H23 1.082
C9: C8 1.389, C10 1.395, H24 1.082
C10: C9 1.395, C11 1.483, C14 1.397
C11: C10 1.483, C12 1.507, C13 1.509, H25 1.081
C12: C11 1.507, C13 1.497, H26 1.080, H27 1.080
C13: C11 1.509, C12 1.497, H28 1.080, H29 1.080
C14: C10 1.397, C15 1.387, H30 1.083
C15: C7 1.398, C14 1.387, H31 1.082
C16: C6 1.392, C17 1.395, H32 1.081
C17: C3 1.390, C16 1.395, H33 1.079

Aromatic bonds: C3:C4, C3:C17, C4:C5, C5:C6, C6:C16, C7:C8, C7:C15, C8:C9, C9:C10, C10:C14, C14:C15, C16:C17

Angles: C1–O2–C3 117°, O2–C3–C4 116°, O2–C3–C17 125°, C4–C3–C17 120°, C3–C4–C5 120°, C4–C5–C6 121°, C5–C6–C7 121°, C5–C6–C16 118°, C7–C6–C16 121°, C6–C7–C8 121°, C6–C7–C15 121°, C8–C7–C15 118°, C7–C8–C9 121°, C8–C9–C10 121°, C9–C10–C11 120°, C9–C10–C14 118°, C11–C10–C14 122°, C10–C11–C12 121°, C10–C11–C13 120°, C12–C11–C13 60°, C11–C12–C13 60°, C11–C13–C12 60°, C10–C14–C15 121°, C7–C15–C14 121°, C6–C16–C17 122°, C3–C17–C16 120°